Bond dissociation enthalpy by substituent, calculated (gas phase, 298.15 K, ±0.5 kcal/mol)

| substituent | molecule | product | bond dissociation enthalpy (kcal/mol) |
| --- | --- | --- | --- |
| fluoro | CP(C)CCC(F)Cl | CP(C)C[CH]C(F)Cl + [H] | 97.9 |
| silyl | CP(C)CCC([SiH3])Cl | CP(C)C[CH]C([SiH3])Cl + [H] | 95.5 |
| H | CP(C)CCCCl | CP(C)C[CH]CCl + [H] | 96.5 |
| dimethylphosphino | CP(C)CCC(Cl)P(C)C | CP(C)C[CH]C(Cl)P(C)C + [H] | 96.1 |
| 4-methylphenyl | Cc1ccc(C(Cl)CCP(C)C)cc1 | Cc1ccc(C(Cl)[CH]CP(C)C)cc1 + [H] | 96.8 |
| methylsulfonyl | CP(C)CCC(Cl)S(C)(=O)=O | CP(C)C[CH]C(Cl)S(C)(=O)=O + [H] | 96.8 |